# Reaction energies, calculated (gas phase, 298.15 K, ±3 kJ/mol)

| reaction | ΔH (kJ/mol) | Gibbs energy of reaction (kJ/mol) |
| --- | --- | --- |
| O=C(C[N+](=O)[O-])NCBr + O (water) = NCBr + O=C(O)C[N+](=O)[O-] | 19 | 11 |